Electron affinities of radicals, calculated (isolated molecules, 298.15 K, ±3 kJ/mol):

radical: anion, electron affinity (kJ/mol)
- [CH2]C(=O)C1COC(Cc2ccccc2)C1: [CH2-]C(=O)C1COC(Cc2ccccc2)C1, 203
- CC(=O)[C]1COC(Cc2ccccc2)C1: CC(=O)[C-]1COC(Cc2ccccc2)C1, 169